**Enthalpies of isomers (calculated, gas phase, 298.15 K)**

**C2H9BO4Si (±0.4 kcal/mol)**

isomer	relative enthalpy (kcal/mol)
CO[SiH2]OCB(O)O	0.0
OB(O)CC(O)(O)[SiH3]	45.2

**C6H10S (±0.17 kcal/mol)**

isomer	relative enthalpy (kcal/mol)
C1C[C@H]2C[C@H]2CS1	0.0
C1C[C@H]2C[C@@H]2CS1	21.1

**C9H10ClNO4S (±0.7 kcal/mol)**

isomer	relative enthalpy (kcal/mol)
CS(=O)(=O)[C@H](Nc1ccc(Cl)cc1)C(=O)O	0.0
COC(=O)c1cccc(S(=O)(=O)NCCl)c1	1.8
CC(=O)Oc1cccc(S(=O)(=O)NCCl)c1	2.4
COC(=O)CNS(=O)(=O)c1cccc(Cl)c1	5.8
CS(=O)(=O)[C@H](Cl)Cc1ccc([N+](=O)[O-])cc1	66.9
O/N=C\CCO[C@H]1Oc2scc(Cl)c2[C@@H]1O	68.4

**C14H15FN4OS (±0.3 kcal/mol)**

isomer	relative enthalpy (kcal/mol)
O/N=C/c1cc(F)c(SC2CCCCC2)c2cnnnc12	0.0
O/N=C\c1cc(F)c(SC2CCCCC2)c2cnnnc12	2.1

**C7H8OS (±0.19 kcal/mol)**

isomer	relative enthalpy (kcal/mol)
C#CC/C=C/C(=O)CS	0.0
C#CC/C=C\C(=O)CS	2.0

**C11H23N3O3 (±0.7 kcal/mol)**

isomer	relative enthalpy (kcal/mol)
CN[C@]1(OCC(N)=O)CCC[C@H](CO)[C@@]1(C)N	0.0
COC1(OCN(C)[C@H]2CCCOC2(N)N)CC1	52.4
CO[C@H]1OCC[C@H]1N[C@H](NO)N1CCCCC1	61.5

**C7H16ClNSi (±0.2 kcal/mol)**

isomer	relative enthalpy (kcal/mol)
CN(/C=C/Cl)C[Si](C)(C)C	0.0
CN(/C=C\Cl)C[Si](C)(C)C	2.0

**C16H17N (±0.3 kcal/mol)**

isomer	relative enthalpy (kcal/mol)
C=C(C)[C@H]1C=CCC[C@@H]1c1ccc(C#N)cc1	0.0
C=C(C)[C@H]1C=CCC[C@H]1c1ccc(C#N)cc1	1.1